# Conformers of O=C(/C=C\c1ccncc1)CC(F)(F)F, computed (isolated molecules, atoms numbered as in the SMILES, hydrogens last, from a machine-learned potential, ±0.1 kcal/mol)

conformer	shape	energy above the lowest (kcal/mol)
1	O1-C2-C3-C4 130°; C3-C4-C5-C6 -38°; O1-C2-C11-C12 91°; C2-C11-C12-F13 61°	0.00
2	O1-C2-C3-C4 134°; C3-C4-C5-C6 137°; O1-C2-C11-C12 111°; C2-C11-C12-F13 -169°	0.16
3	O1-C2-C3-C4 -27°; C3-C4-C5-C6 -41°; O1-C2-C11-C12 115°; C2-C11-C12-F13 -51°	0.25
4	O1-C2-C3-C4 -15°; C3-C4-C5-C6 147°; O1-C2-C11-C12 113°; C2-C11-C12-F13 -173°	0.31
5	O1-C2-C3-C4 -33°; C3-C4-C5-C6 -150°; O1-C2-C11-C12 122°; C2-C11-C12-F13 71°	0.34